**Calculated acidities (gas phase, 298.15 K, machine-learned potential, ±1.9 kJ/mol)**

**OCN1CCN=N1**

ion formed: atom; deprotonation enthalpy (kJ/mol)
[O-]CN1CCN=N1: O; 1515.1

**C#CC=C=CCF**

[C-]#CC=C=CCF: C; 1542.2

**CCC=CC(=O)CS**

CCC=CC(=O)C[S-]: S; 1437.3
CCC=CC(=O)[CH-]S: C; 1472.8

**O=C(O)CCC(F)S**

O=C([O-])CCC(F)S: O; 1417.1
O=C(O)CCC(F)[S-]: S; 1420.8
O=C(O)[CH-]CC(F)S: C; 1496.8

**COC(=O)CC1CC1**

COC(=O)[CH-]C1CC1: C; 1551.0